Calculated proton affinities (gas phase, 298.15 K, from a machine-learned potential, ±1.9 kJ/mol)

**Nc1ccc(Cl)nn1**

ion formed: atom, proton affinity (kJ/mol)
Nc1ccc(Cl)[nH+]n1: N, 925.8
Nc1ccc(Cl)n[nH+]1: N, 924.9
[NH3+]c1ccc(Cl)nn1: N, 825.6

**Nc1ccc(F)nn1**

Nc1ccc(F)n[nH+]1: N, 919.8
Nc1ccc(F)[nH+]n1: N, 908.7
[NH3+]c1ccc(F)nn1: N, 824.6

**Nc1ccc(N)nn1**

Nc1ccc(N)[nH+]n1: N, 971.9
Nc1ccc([NH3+])nn1: N, 877.5

**Nc1ccc(S)nn1**

Nc1ccc(S)n[nH+]1: N, 943.8
Nc1ccc(S)[nH+]n1: N, 941.1
[NH3+]c1ccc(S)nn1: N, 845.6
Nc1ccc([SH2+])nn1: S, 788.5

**Nc1cccnn1**

Nc1ccc[nH+]n1: N, 948.6
Nc1cccn[nH+]1: N, 944.8
[NH3+]c1cccnn1: N, 839.6

**O=Cc1ccc(F)nn1**

O=Cc1ccc(F)n[nH+]1: N, 859.6
O=Cc1ccc(F)[nH+]n1: N, 848.1
[OH+]=Cc1ccc(F)nn1: O, 786.8